Computed conformers of [SiH3]c1ccc(-c2ccco2)o1 (isolated molecules, atoms numbered as in the SMILES, hydrogens last, machine-learned potential, ±0.1 kcal/mol):

conformer	shape	relative energy (kcal/mol)
1	C4-C5-C6-C7 180°	0.00
2	C4-C5-C6-C7 -1°	1.66